Computed positions (Å), relaxed positions (Å), forces (eV/Å, ±0.009) and work on the way back, half of force times distance (eV), distorted molecules. Atoms in the order of the SMILES, hydrogens last

# C[Si](C)(C)[C@H](Cl)CC[C@H]1CO1

C1: at (-2.307, 1.341, -2.304); relaxed (-2.395, 1.332, -2.319); force (-6.622, -2.084, -1.863); work (0.315)
Si2: at (-1.080, 0.279, -1.743); relaxed (-0.977, 0.271, -1.738); force (4.338, -2.553, -1.001); work (0.231)
C3: at (-1.481, -1.597, -1.578); relaxed (-1.492, -1.525, -1.698); force (-6.708, 6.477, -4.048); work (0.513)
C4: at (0.513, 0.565, -2.915); relaxed (0.516, 0.496, -2.831); force (-1.769, -3.740, 5.711); work (0.366)
C5: at (-0.541, 0.739, -0.074); relaxed (-0.524, 0.777, 0.032); force (-0.606, 0.110, 3.536); work (0.184)
Cl6: at (-0.036, 2.538, -0.065); relaxed (-0.079, 2.535, 0.003); force (-0.272, -1.007, 0.055); work (0.009)
C7: at (0.638, -0.169, 0.568); relaxed (0.598, -0.035, 0.659); force (2.991, 14.016, 0.149); work (0.886)
C8: at (0.844, 0.467, 2.151); relaxed (0.902, 0.331, 2.106); force (2.110, -10.418, -3.980); work (0.859)
C9: at (1.956, -0.535, 2.715); relaxed (1.957, -0.564, 2.680); force (-2.745, 1.138, -2.371); work (0.024)
C10: at (1.855, -1.006, 4.006); relaxed (1.905, -1.041, 4.059); force (0.956, -2.985, 5.625); work (0.225)
O11: at (1.574, -1.997, 2.922); relaxed (1.539, -1.902, 2.975); force (0.005, 2.807, 0.778); work (0.154)
H12: at (-2.127, 2.324, -2.245); relaxed (-2.114, 2.384, -2.339); force (1.425, 3.642, -0.370); work (0.136)
H13: at (-3.229, 1.347, -1.586); relaxed (-3.259, 1.226, -1.661); force (1.180, -0.611, -1.201); work (0.064)
H14: at (-2.734, 1.047, -3.390); relaxed (-2.704, 1.042, -3.324); force (0.962, 0.783, 2.422); work (0.092)
H15: at (-1.828, -1.848, -2.630); relaxed (-1.828, -1.842, -2.687); force (0.017, 0.039, 1.180); work (-0.034)
H16: at (-0.787, -2.184, -1.396); relaxed (-0.668, -2.175, -1.405); force (6.680, -5.220, 2.073); work (0.365)
H17: at (-2.311, -1.685, -0.902); relaxed (-2.315, -1.689, -1.002); force (-0.391, -0.329, 0.256); work (-0.011)
H18: at (0.815, 1.507, -2.933); relaxed (0.859, 1.530, -2.814); force (1.628, 4.004, 0.462); work (0.109)
H19: at (0.368, 0.286, -3.831); relaxed (0.277, 0.235, -3.862); force (-1.441, -1.558, -5.499); work (0.191)
H20: at (1.240, -0.188, -2.586); relaxed (1.343, -0.141, -2.514); force (0.378, 0.653, 0.350); work (0.047)
H21: at (-1.505, 0.683, 0.676); relaxed (-1.410, 0.730, 0.670); force (2.266, 0.217, -1.657); work (0.118)
H22: at (0.295, -1.010, 0.632); relaxed (0.305, -1.088, 0.622); force (-2.919, -9.642, 0.505); work (0.359)
H23: at (1.555, 0.124, -0.079); relaxed (1.502, 0.068, 0.054); force (-1.353, -1.329, 1.248); work (0.156)
H24: at (1.221, 1.332, 2.129); relaxed (1.236, 1.369, 2.165); force (2.302, 6.913, -0.094); work (0.143)
H25: at (-0.002, 0.234, 2.633); relaxed (-0.004, 0.239, 2.708); force (-3.156, -0.036, 1.856); work (0.073)
H26: at (2.863, -0.474, 2.195); relaxed (2.931, -0.518, 2.202); force (1.318, 0.178, -0.311); work (0.040)
H27: at (2.857, -1.327, 4.637); relaxed (2.818, -1.316, 4.570); force (-2.579, 0.965, -1.625); work (0.110)
H28: at (0.956, -0.767, 4.771); relaxed (1.081, -0.729, 4.688); force (2.007, -0.432, -2.186); work (0.208)

Sum of the work: 5.933 eV. Energy above the relaxed shape: 5.775 eV

# CC(=O)C[C@H]1C(=O)OC[C@H]1C(C)(C)C

C1: at (-0.687, 3.969, 0.860); relaxed (-0.687, 3.969, 0.860); force (-0.014, 0.005, -0.009); work (0.000)
C2: at (0.330, 3.093, 0.192); relaxed (0.330, 3.093, 0.192); force (0.043, 0.013, -0.001); work (0.000)
O3: at (1.468, 3.452, -0.019); relaxed (1.468, 3.452, -0.019); force (-0.045, -0.014, 0.008); work (0.000)
C4: at (-0.133, 1.707, -0.246); relaxed (-0.133, 1.707, -0.246); force (-0.006, 0.003, -0.022); work (0.000)
C5: at (0.914, 0.674, 0.127); relaxed (0.914, 0.674, 0.127); force (0.019, -0.034, 0.019); work (0.000)
C6: at (0.967, 0.476, 1.627); relaxed (0.967, 0.476, 1.627); force (-0.010, 0.016, -0.019); work (0.000)
O7: at (0.560, 1.217, 2.477); relaxed (0.560, 1.217, 2.477); force (0.006, -0.016, 0.001); work (0.000)
O8: at (1.554, -0.706, 1.897); relaxed (1.554, -0.706, 1.897); force (0.001, 0.003, 0.011); work (0.000)
C9: at (1.864, -1.377, 0.659); relaxed (1.864, -1.377, 0.659); force (0.049, 0.032, -0.012); work (0.000)
C10: at (0.940, -0.770, -0.410); relaxed (0.940, -0.770, -0.410); force (0.018, -0.050, 0.046); work (0.000)
C11: at (-0.391, -1.539, -0.582); relaxed (-0.391, -1.539, -0.582); force (-0.596, 1.055, 0.046); work (0.000)
C12: at (-1.192, -1.615, 0.718); relaxed (-1.192, -1.615, 0.718); force (0.101, -0.109, 0.099); work (0.000)
C13: at (-1.303, -0.783, -1.636); relaxed (-1.252, -0.897, -1.673); force (3.590, -8.438, -3.205); work (0.632)
C14: at (-0.071, -2.961, -1.057); relaxed (-0.071, -2.961, -1.057); force (-0.282, 0.293, -0.334); work (0.000)
H15: at (-0.940, 3.517, 1.819); relaxed (-0.940, 3.517, 1.819); force (-0.003, 0.000, -0.002); work (0.000)
H16: at (-0.286, 4.966, 1.010); relaxed (-0.286, 4.966, 1.010); force (0.000, -0.004, -0.002); work (0.000)
H17: at (-1.600, 4.012, 0.264); relaxed (-1.600, 4.012, 0.264); force (0.015, 0.000, 0.008); work (0.000)
H18: at (-0.254, 1.752, -1.331); relaxed (-0.254, 1.752, -1.331); force (0.006, 0.006, 0.014); work (0.000)
H19: at (-1.101, 1.480, 0.197); relaxed (-1.101, 1.480, 0.197); force (0.003, 0.006, 0.009); work (0.000)
H20: at (1.885, 1.115, -0.129); relaxed (1.885, 1.115, -0.129); force (-0.010, -0.002, -0.005); work (0.000)
H21: at (1.719, -2.437, 0.833); relaxed (1.719, -2.437, 0.833); force (0.000, -0.003, 0.009); work (0.000)
H22: at (2.913, -1.192, 0.424); relaxed (2.913, -1.192, 0.424); force (-0.015, -0.009, 0.007); work (0.000)
H23: at (1.449, -0.795, -1.376); relaxed (1.449, -0.795, -1.376); force (-0.002, 0.004, -0.007); work (0.000)
H24: at (-0.638, -2.124, 1.507); relaxed (-0.638, -2.124, 1.507); force (-0.021, -0.007, 0.033); work (0.000)
H25: at (-2.116, -2.170, 0.547); relaxed (-2.116, -2.170, 0.547); force (0.006, 0.005, -0.004); work (0.000)
H26: at (-1.465, -0.627, 1.087); relaxed (-1.465, -0.627, 1.087); force (-0.001, 0.019, 0.020); work (0.000)
H27: at (-1.682, 0.050, -1.360); relaxed (-1.682, 0.050, -1.360); force (-2.444, 5.439, 1.837); work (0.000)
H28: at (-0.674, -0.730, -2.584); relaxed (-0.674, -0.730, -2.584); force (-0.820, 0.510, 1.013); work (0.000)
H29: at (-2.079, -1.563, -1.922); relaxed (-2.079, -1.563, -1.922); force (0.442, 1.227, 0.425); work (0.000)
H30: at (-0.998, -3.501, -1.251); relaxed (-0.998, -3.501, -1.251); force (-0.004, -0.013, -0.009); work (0.000)
H31: at (0.489, -3.535, -0.321); relaxed (0.489, -3.535, -0.321); force (-0.024, 0.079, 0.025); work (0.000)
H32: at (0.504, -2.942, -1.984); relaxed (0.504, -2.942, -1.984); force (0.002, -0.015, 0.000); work (0.000)

Sum of the work: 0.632 eV. Energy above the relaxed shape: 0.575 eV

# CSNC(=O)NC=O

C1: at (-2.489, 0.973, 0.083); relaxed (-2.489, 0.973, 0.083); force (0.021, -0.001, -0.018); work (0.000)
S2: at (-1.004, 1.909, -0.303); relaxed (-1.004, 1.909, -0.303); force (-0.015, -0.017, 0.035); work (0.000)
N3: at (0.139, 0.670, -0.384); relaxed (0.139, 0.670, -0.384); force (0.290, -0.296, -0.069); work (0.000)
C4: at (0.613, 0.062, 0.735); relaxed (0.613, 0.062, 0.735); force (0.678, -0.763, 0.880); work (0.000)
O5: at (0.256, 0.272, 1.870); relaxed (0.256, 0.272, 1.870); force (-0.240, 0.241, 0.019); work (0.000)
N6: at (1.636, -0.948, 0.560); relaxed (1.610, -0.913, 0.493); force (-2.378, 3.047, -6.569); work (0.304)
C7: at (2.126, -1.346, -0.694); relaxed (2.126, -1.346, -0.694); force (0.212, -0.333, 1.412); work (0.000)
O8: at (1.808, -0.946, -1.794); relaxed (1.808, -0.946, -1.794); force (-0.166, 0.135, 0.518); work (0.000)
H9: at (-2.372, 0.474, 1.040); relaxed (-2.372, 0.474, 1.040); force (0.001, -0.003, 0.007); work (0.000)
H10: at (-3.291, 1.706, 0.153); relaxed (-3.291, 1.706, 0.153); force (-0.006, 0.009, 0.000); work (0.000)
H11: at (-2.717, 0.262, -0.707); relaxed (-2.717, 0.262, -0.707); force (0.003, 0.006, 0.006); work (0.000)
H12: at (0.489, 0.343, -1.277); relaxed (0.489, 0.343, -1.277); force (-0.021, 0.021, 0.028); work (0.000)
H13: at (1.946, -1.342, 1.339); relaxed (1.946, -1.342, 1.339); force (1.570, -2.006, 3.910); work (0.000)
H14: at (2.887, -2.124, -0.552); relaxed (2.887, -2.124, -0.552); force (0.053, -0.039, -0.160); work (0.000)

Sum of the work: 0.304 eV. Energy above the relaxed shape: 0.290 eV

# C=C(CO/C=C\CO)[N+](=O)[O-]

C1: at (1.728, -0.587, 0.390); relaxed (1.726, -0.552, 0.399); force (-0.721, 1.697, 1.386); work (0.037)
C2: at (1.340, -0.861, -0.833); relaxed (1.339, -0.878, -0.827); force (0.634, -0.862, -0.518); work (0.005)
C3: at (0.181, -0.340, -1.585); relaxed (0.146, -0.355, -1.577); force (-1.602, -0.932, 0.383); work (0.037)
O4: at (-0.633, 0.485, -0.767); relaxed (-0.627, 0.501, -0.759); force (0.698, 1.063, -0.347); work (0.009)
C5: at (-1.416, -0.122, 0.142); relaxed (-1.450, -0.154, 0.123); force (-1.223, -2.845, -0.498); work (0.071)
C6: at (-1.888, 0.433, 1.251); relaxed (-1.897, 0.420, 1.237); force (-0.125, -0.021, 0.056); work (0.000)
C7: at (-1.525, 1.810, 1.695); relaxed (-1.530, 1.794, 1.722); force (-0.692, 0.702, 0.378); work (0.001)
O8: at (-0.205, 2.211, 1.377); relaxed (-0.203, 2.181, 1.412); force (-0.313, 0.154, 2.575); work (0.042)
N9: at (2.144, -1.851, -1.599); relaxed (2.137, -1.848, -1.590); force (-1.237, 0.704, -1.029); work (0.001)
O10: at (3.088, -2.378, -1.074); relaxed (3.089, -2.390, -1.059); force (0.619, -0.474, 0.151); work (0.004)
O11: at (1.756, -2.032, -2.769); relaxed (1.772, -2.042, -2.746); force (0.484, -0.044, 0.867); work (0.014)
H12: at (2.610, -1.017, 0.815); relaxed (2.610, -1.008, 0.818); force (0.216, -0.287, 0.038); work (-0.001)
H13: at (1.173, 0.185, 0.989); relaxed (1.161, 0.166, 0.975); force (0.573, -0.975, -0.685); work (0.011)
H14: at (-0.439, -1.172, -1.981); relaxed (-0.460, -1.185, -1.946); force (0.374, 0.266, 0.265); work (-0.001)
H15: at (0.465, 0.231, -2.431); relaxed (0.463, 0.228, -2.438); force (0.365, 0.658, -0.647); work (0.001)
H16: at (-1.753, -1.173, -0.164); relaxed (-1.729, -1.159, -0.171); force (0.581, 1.450, 0.494); work (0.015)
H17: at (-2.600, -0.152, 1.849); relaxed (-2.599, -0.154, 1.825); force (0.427, 0.339, -0.371); work (0.004)
H18: at (-1.624, 1.839, 2.785); relaxed (-1.603, 1.821, 2.807); force (0.223, 0.170, -0.198); work (-0.001)
H19: at (-2.262, 2.558, 1.303); relaxed (-2.246, 2.527, 1.334); force (0.468, -0.522, 0.180); work (0.015)
H20: at (-0.095, 2.122, 0.470); relaxed (-0.097, 2.086, 0.461); force (0.251, -0.242, -2.482); work (0.015)

Sum of the work: 0.280 eV. Energy above the relaxed shape: 0.281 eV